## Conformers of CC(=O)Cc1cccc(C#N)c1 (calculated, gas phase, atoms numbered as in the SMILES, hydrogens last, ±0.1 kcal/mol)

{"conformer": "1", "shape": "C1-C2-C4-C5 -81°; C2-C4-C5-C6 -66°", "relative_energy_kcal_per_mol": 0.00}
{"conformer": "2", "shape": "C1-C2-C4-C5 -176°; C2-C4-C5-C6 96°", "relative_energy_kcal_per_mol": 0.73}